**Electron affinities of radicals, computed (isolated molecules, 298.15 K, ±0.6 kcal/mol)**

radical: anion | electron affinity (kcal/mol)
COC(=O)C1=Nc2c(Sc3ncccn3)cc(C#N)nc2[N]1: COC(=O)c1nc2c(Sc3ncccn3)cc(C#N)nc2[n-]1 | 100.3
O=C[CH]C=Cc1cccc(C2CC2)c1: O=C[CH-]C=Cc1cccc(C2CC2)c1 | 51.0
C=CC[N]COC: C=CC[N-]COC | 31.5
[O]C(=O)c1cccc(NCc2ccccc2)c1: O=C([O-])c1cccc(NCc2ccccc2)c1 | 82.0
O=C(O)c1cccc([N]Cc2ccccc2)c1: O=C(O)c1cccc([N-]Cc2ccccc2)c1 | 49.5